## Reaction energies, calculated (isolated molecules, 298.15 K, machine-learned potential, ±0.7 kcal/mol)

| reaction | ΔH (kcal/mol) |
| --- | --- |
| N#CCOC=CC(F)F + methane (C) -> acetonitrile (CC#N) + COC=CC(F)F | -4.0 |
| N#CCOC=CC(F)F + 1,3-butadiene (C=CC=C) -> N#CCOC1CC=CCC1C(F)F | -41.6 |